Calculated conformers (isolated molecules, atoms numbered as in the SMILES, hydrogens last, from a machine-learned potential, ±0.1 kcal/mol)

**CN(C)[C@H]1CNCC[C@]2(SC3CCCC3)CCCCN[C@@H]12**

conformer	shape	ΔE (kcal/mol)
1	C1-N2-C4-C5 -56°; C8-C9-S10-C11 -75°; C9-S10-C11-C12 -172°; hydrogen bond N20-H···N2 2.00 Å	0.00
2	C1-N2-C4-C5 -57°; C8-C9-S10-C11 -55°; C9-S10-C11-C12 -88°; hydrogen bond N20-H···N2 2.00 Å	0.15
3	C1-N2-C4-C5 75°; C8-C9-S10-C11 -59°; C9-S10-C11-C12 152°; hydrogen bond N20-H···N2 1.98 Å	1.00
4	C1-N2-C4-C5 82°; C8-C9-S10-C11 -143°; C9-S10-C11-C12 -88°; hydrogen bond N20-H···N2 1.93 Å	2.23
5	C1-N2-C4-C5 80°; C8-C9-S10-C11 -35°; C9-S10-C11-C12 -72°; hydrogen bond N20-H···N2 2.29 Å	2.48

**CN(C)[C@H]1CNCC[C@@]2(SC3CCCC3)CCCCN[C@@H]12**

conformer	shape	ΔE (kcal/mol)
1	C1-N2-C4-C5 72°; C8-C9-S10-C11 167°; C9-S10-C11-C12 80°	0.00
2	C1-N2-C4-C5 72°; C8-C9-S10-C11 -160°; C9-S10-C11-C12 173°	0.65
3	C1-N2-C4-C5 -79°; C8-C9-S10-C11 72°; C9-S10-C11-C12 90°	1.45
4	C1-N2-C4-C5 -79°; C8-C9-S10-C11 82°; C9-S10-C11-C12 173°	1.51
5	C1-N2-C4-C5 -64°; C8-C9-S10-C11 40°; C9-S10-C11-C12 75°	1.56

**CP(C)CC(=O)/N=C/O**

conformer	shape	ΔE (kcal/mol)
1	C1-P2-C4-C5 60°; P2-C4-C5-O6 -81°; C4-C5-N7-C8 152°; N7-C8-O9-H19 -1°	0.00
2	C1-P2-C4-C5 77°; P2-C4-C5-O6 -93°; C4-C5-N7-C8 -145°; N7-C8-O9-H19 1°	0.85
3	C1-P2-C4-C5 169°; P2-C4-C5-O6 -106°; C4-C5-N7-C8 -146°; N7-C8-O9-H19 2°	1.64
4	C1-P2-C4-C5 -76°; P2-C4-C5-O6 21°; C4-C5-N7-C8 150°; N7-C8-O9-H19 -2°	1.99

**CP(C)CC(=O)/N=C\O**

conformer	shape	ΔE (kcal/mol)
1	C1-P2-C4-C5 58°; P2-C4-C5-O6 -84°; C4-C5-N7-C8 -180°; N7-C8-O9-H19 0°; hydrogen bond O9-H···O6 1.62 Å	0.00
2	C1-P2-C4-C5 78°; P2-C4-C5-O6 -90°; C4-C5-N7-C8 -178°; N7-C8-O9-H19 0°; hydrogen bond O9-H···O6 1.63 Å	1.17
3	C1-P2-C4-C5 85°; P2-C4-C5-O6 100°; C4-C5-N7-C8 178°; N7-C8-O9-H19 0°; hydrogen bond O9-H···O6 1.62 Å	1.30
4	C1-P2-C4-C5 77°; P2-C4-C5-O6 -17°; C4-C5-N7-C8 179°; N7-C8-O9-H19 0°; hydrogen bond O9-H···O6 1.63 Å	2.37

**CN(CCF)C(=O)CBr**

conformer	shape	ΔE (kcal/mol)
1	C1-N2-C3-C4 -89°; N2-C3-C4-F5 63°; C1-N2-C6-O7 171°; N2-C6-C8-Br9 -77°	0.00
2	C1-N2-C3-C4 -89°; N2-C3-C4-F5 66°; C1-N2-C6-O7 172°; N2-C6-C8-Br9 76°	0.02
3	C1-N2-C3-C4 77°; N2-C3-C4-F5 66°; C1-N2-C6-O7 1°; N2-C6-C8-Br9 -73°	0.74
4	C1-N2-C3-C4 -91°; N2-C3-C4-F5 176°; C1-N2-C6-O7 174°; N2-C6-C8-Br9 76°	1.65
5	C1-N2-C3-C4 -97°; N2-C3-C4-F5 175°; C1-N2-C6-O7 179°; N2-C6-C8-Br9 -70°	1.75